Interaction energies (computed, isolated molecules, molecules kept rigid in the shapes that they have in contact, zero with the same shapes far apart, machine-learned potential, ±0.4 kJ/mol)

**C=CCO and Br, O···Br**

distance (Å): interaction energy (kJ/mol)
- 2.88: -10
- 3.08: -22
- 3.28: -25
- 3.48: -23
- 3.68: -20
- 3.98: -15
- 4.28: -11
- 4.78: -7
- 5.28: -4
- 6.28: -2
- 7.28: -1
- 9.28: 0

**O=CC/C=C/Br and CF, C···F**

- 2.56: -13
- 2.76: -20
- 2.96: -21
- 3.16: -20
- 3.36: -19
- 3.66: -15
- 3.96: -13
- 4.46: -9
- 4.96: -6
- 5.96: -3
- 6.96: -2
- 8.96: -1